Computed conformers (isolated molecules, atoms numbered as in the SMILES, hydrogens last, ±0.004 eV)

NC[C@H](O)[C@H]1C[C@@](O)([N+](=O)[O-])[C@@H]1OC(F)(F)F

| conformer | shape | energy above the lowest (eV) |
| --- | --- | --- |
| 1 | H18-N1-C2-C3 -79°; N1-C2-C3-O4 -53°; C2-C3-O4-H23 38°; C2-C3-C5-C6 65°; C6-C7-O8-H27 -171°; hydrogen bond O4-H···N1 2.16 Å | 0.000 |
| 2 | H18-N1-C2-C3 86°; N1-C2-C3-O4 56°; C2-C3-O4-H23 -40°; C2-C3-C5-C6 -169°; C6-C7-O8-H27 173°; hydrogen bond O4-H···N1 2.22 Å | 0.019 |
| 3 | H18-N1-C2-C3 86°; N1-C2-C3-O4 56°; C2-C3-O4-H23 -40°; C2-C3-C5-C6 -167°; C6-C7-O8-H27 109°; hydrogen bond O4-H···N1 2.22 Å; hydrogen bond O8-H···O10 1.98 Å | 0.046 |
| 4 | H18-N1-C2-C3 -80°; N1-C2-C3-O4 -52°; C2-C3-O4-H23 37°; C2-C3-C5-C6 -47°; C6-C7-O8-H27 -175°; hydrogen bond O4-H···N1 2.12 Å | 0.103 |
| 5 | H18-N1-C2-C3 162°; N1-C2-C3-O4 -52°; C2-C3-O4-H23 36°; C2-C3-C5-C6 -179°; C6-C7-O8-H27 -170°; hydrogen bond O4-H···N1 2.12 Å | 0.117 |

NC[C@H](O)CC1CCCC1

| conformer | shape | energy above the lowest (eV) |
| --- | --- | --- |
| 1 | H11-N1-C2-C3 -78°; N1-C2-C3-O4 -54°; C2-C3-O4-H16 38°; C2-C3-C5-C6 179°; C3-C5-C6-C7 62°; hydrogen bond O4-H···N1 2.17 Å | 0.000 |
| 2 | H11-N1-C2-C3 -79°; N1-C2-C3-O4 -52°; C2-C3-O4-H16 37°; C2-C3-C5-C6 -172°; C3-C5-C6-C7 -70°; hydrogen bond O4-H···N1 2.14 Å | 0.035 |
| 3 | H11-N1-C2-C3 -77°; N1-C2-C3-O4 -56°; C2-C3-O4-H16 40°; C2-C3-C5-C6 54°; C3-C5-C6-C7 65°; hydrogen bond O4-H···N1 2.20 Å | 0.075 |
| 4 | H11-N1-C2-C3 -160°; N1-C2-C3-O4 55°; C2-C3-O4-H16 -39°; C2-C3-C5-C6 -173°; C3-C5-C6-C7 -71°; hydrogen bond O4-H···N1 2.17 Å | 0.079 |

NC[C@H](O)c1c(F)coc1Cl

| conformer | shape | energy above the lowest (eV) |
| --- | --- | --- |
| 1 | H12-N1-C2-C3 160°; N1-C2-C3-O4 -53°; C2-C3-O4-H17 37°; C2-C3-C5-C6 58°; hydrogen bond O4-H···N1 2.15 Å | 0.000 |
| 2 | H12-N1-C2-C3 78°; N1-C2-C3-O4 54°; C2-C3-O4-H17 -39°; C2-C3-C5-C6 -80°; hydrogen bond O4-H···N1 2.18 Å | 0.024 |
| 3 | H12-N1-C2-C3 50°; N1-C2-C3-O4 -57°; C2-C3-O4-H17 -67°; C2-C3-C5-C6 72° | 0.080 |
| 4 | H12-N1-C2-C3 -57°; N1-C2-C3-O4 -174°; C2-C3-O4-H17 -62°; C2-C3-C5-C6 73° | 0.095 |

NC[C@H](O)c1nc(S)c(CC/C=C(/F)c2cnc3ocnc3n2)o1

| conformer | shape | energy above the lowest (eV) |
| --- | --- | --- |
| 1 | H25-N1-C2-C3 80°; N1-C2-C3-O4 52°; C2-C3-O4-H30 -38°; C2-C3-C5-N6 -86°; N6-C7-S8-H31 -69°; hydrogen bond O4-H···N1 2.14 Å | 0.000 |
| 2 | H25-N1-C2-C3 -54°; N1-C2-C3-O4 61°; C2-C3-O4-H30 -128°; C2-C3-C5-N6 121°; N6-C7-S8-H31 -64°; hydrogen bond O4-H···N6 2.14 Å | 0.061 |
| 3 | H25-N1-C2-C3 -52°; N1-C2-C3-O4 59°; C2-C3-O4-H30 -173°; C2-C3-C5-N6 -13°; N6-C7-S8-H31 56° | 0.123 |
| 4 | H25-N1-C2-C3 -49°; N1-C2-C3-O4 62°; C2-C3-O4-H30 -137°; C2-C3-C5-N6 130°; N6-C7-S8-H31 175°; hydrogen bond O4-H···N6 2.15 Å | 0.148 |
| 5 | H25-N1-C2-C3 160°; N1-C2-C3-O4 -53°; C2-C3-O4-H30 36°; C2-C3-C5-N6 -114°; N6-C7-S8-H31 165°; hydrogen bond O4-H···N1 2.14 Å | 0.152 |

NC[C@H](O)c1nc(S)c(CC/C=C(\F)c2cnc3ocnc3n2)o1

| conformer | shape | energy above the lowest (eV) |
| --- | --- | --- |
| 1 | H25-N1-C2-C3 80°; N1-C2-C3-O4 51°; C2-C3-O4-H30 -36°; C2-C3-C5-N6 10°; N6-C7-S8-H31 -97°; hydrogen bond O4-H···N1 2.12 Å | 0.000 |
| 2 | H25-N1-C2-C3 -60°; N1-C2-C3-O4 63°; C2-C3-O4-H30 -126°; C2-C3-C5-N6 122°; N6-C7-S8-H31 75°; hydrogen bond O4-H···N6 2.11 Å | 0.067 |
| 3 | H25-N1-C2-C3 79°; N1-C2-C3-O4 55°; C2-C3-O4-H30 -47°; C2-C3-C5-N6 101°; N6-C7-S8-H31 55°; hydrogen bond O4-H···N1 2.26 Å | 0.072 |
| 4 | H25-N1-C2-C3 -63°; N1-C2-C3-O4 64°; C2-C3-O4-H30 -130°; C2-C3-C5-N6 127°; N6-C7-S8-H31 70°; hydrogen bond O4-H···N6 2.12 Å | 0.156 |

NC[C@H](O)c1nn[nH]c1C(=O)OC(=O)CB(O)O

| conformer | shape | energy above the lowest (eV) |
| --- | --- | --- |
| 1 | H19-N1-C2-C3 160°; N1-C2-C3-O4 -175°; C2-C3-O4-H24 -59°; C2-C3-C5-N6 16°; N8-C9-C10-O11 2°; hydrogen bond O18-H···O4 1.87 Å | 0.000 |
| 2 | H19-N1-C2-C3 -81°; N1-C2-C3-O4 -174°; C2-C3-O4-H24 33°; C2-C3-C5-N6 3°; N8-C9-C10-O11 0°; hydrogen bond O17-H···O14 2.14 Å | 0.063 |
| 3 | H19-N1-C2-C3 -82°; N1-C2-C3-O4 -176°; C2-C3-O4-H24 25°; C2-C3-C5-N6 7°; N8-C9-C10-O11 0°; hydrogen bond O18-H···O4 1.88 Å | 0.073 |
| 4 | H19-N1-C2-C3 -58°; N1-C2-C3-O4 -174°; C2-C3-O4-H24 -63°; C2-C3-C5-N6 -99°; N8-C9-C10-O11 179°; hydrogen bond O4-H···O11 2.00 Å | 0.118 |
| 5 | H19-N1-C2-C3 -67°; N1-C2-C3-O4 -57°; C2-C3-O4-H24 -94°; C2-C3-C5-N6 98°; N8-C9-C10-O11 -178°; hydrogen bond O4-H···N6 2.19 Å | 0.200 |